**Conformers (calculated, isolated molecules, atoms numbered as in the SMILES, hydrogens last, ±0.1 kcal/mol)**

O=C(c1nnn[nH]1)[C@H]1CCCC[C@@H]1[N+](=O)[O-]:

| conformer | shape | energy above the lowest (kcal/mol) |
| --- | --- | --- |
| 1 | O1-C2-C3-N4 175°; O1-C2-C8-C9 -97°; C12-C13-N14-O15 -110°; C2 on C8 equatorial; N14 on C13 equatorial | 0.00 |
| 2 | O1-C2-C3-N4 -170°; O1-C2-C8-C9 100°; C12-C13-N14-O15 13°; C2 on C8 equatorial; N14 on C13 equatorial | 1.00 |
| 3 | O1-C2-C3-N4 -175°; O1-C2-C8-C9 -115°; C12-C13-N14-O15 46°; C2 on C8 axial; N14 on C13 axial | 3.33 |
| 4 | O1-C2-C3-N4 180°; O1-C2-C8-C9 -4°; C12-C13-N14-O15 -141°; C2 on C8 axial; N14 on C13 axial | 3.71 |
| 5 | O1-C2-C3-N4 51°; O1-C2-C8-C9 -71°; C12-C13-N14-O15 64°; C2 on C8 equatorial; N14 on C13 equatorial; hydrogen bond N7-H···O16 2.22 Å | 5.20 |

O=C(c1nnno1)[C@H](NS(=O)(=O)c1nn[nH]n1)[N+](=O)[O-]:

| conformer | shape | energy above the lowest (kcal/mol) |
| --- | --- | --- |
| 1 | O1-C2-C3-N4 -167°; O1-C2-C8-N9 32°; C2-C8-N9-S10 150°; C8-N9-S10-O11 -156°; N9-S10-C13-N14 62° | 0.00 |
| 2 | O1-C2-C3-N4 -168°; O1-C2-C8-N9 32°; C2-C8-N9-S10 148°; C8-N9-S10-O11 -158°; N9-S10-C13-N14 66° | 0.00 |
| 3 | O1-C2-C3-N4 7°; O1-C2-C8-N9 30°; C2-C8-N9-S10 114°; C8-N9-S10-O11 42°; N9-S10-C13-N14 34° | 0.96 |
| 4 | O1-C2-C3-N4 -166°; O1-C2-C8-N9 31°; C2-C8-N9-S10 121°; C8-N9-S10-O11 174°; N9-S10-C13-N14 -164° | 1.39 |
| 5 | O1-C2-C3-N4 180°; O1-C2-C8-N9 52°; C2-C8-N9-S10 77°; C8-N9-S10-O11 -174°; N9-S10-C13-N14 -2° | 3.23 |